# Conformers (computed, gas phase, atoms numbered as in the SMILES, hydrogens last, from a machine-learned potential, ±0.004 eV)

## C=C(C)c1ccc(CO)cc1

| conformer | shape | relative energy (eV) |
| --- | --- | --- |
| 1 | C1-C2-C4-C5 28°; C6-C7-C8-O9 -133°; C7-C8-O9-H21 54° | 0.000 |
| 2 | C1-C2-C4-C5 -27°; C6-C7-C8-O9 -163°; C7-C8-O9-H21 -174° | 0.040 |

## C=CCc1ccc(-c2ccc(Cl)cc2)cc1

| conformer | shape | relative energy (eV) |
| --- | --- | --- |
| 1 | C1-C2-C3-C4 0°; C2-C3-C4-C5 -83°; C6-C7-C8-C9 -141° | 0.000 |
| 2 | C1-C2-C3-C4 -118°; C2-C3-C4-C5 53°; C6-C7-C8-C9 -39° | 0.003 |
| 3 | C1-C2-C3-C4 -120°; C2-C3-C4-C5 -123°; C6-C7-C8-C9 -142° | 0.003 |
| 4 | C1-C2-C3-C4 120°; C2-C3-C4-C5 -83°; C6-C7-C8-C9 141° | 0.011 |

## C=CCc1ccc(-c2ccc(N)cc2)cc1

| conformer | shape | relative energy (eV) |
| --- | --- | --- |
| 1 | C1-C2-C3-C4 -1°; C2-C3-C4-C5 -83°; C6-C7-C8-C9 -142°; C10-C11-N12-H26 -156° | 0.000 |
| 2 | C1-C2-C3-C4 120°; C2-C3-C4-C5 -60°; C6-C7-C8-C9 -38°; C10-C11-N12-H26 27° | 0.004 |
| 3 | C1-C2-C3-C4 -120°; C2-C3-C4-C5 -115°; C6-C7-C8-C9 -142°; C10-C11-N12-H26 157° | 0.004 |
| 4 | C1-C2-C3-C4 -121°; C2-C3-C4-C5 -96°; C6-C7-C8-C9 -36°; C10-C11-N12-H26 157° | 0.010 |
| 5 | C1-C2-C3-C4 -121°; C2-C3-C4-C5 93°; C6-C7-C8-C9 38°; C10-C11-N12-H26 26° | 0.016 |